Enthalpies of isomers (calculated, gas phase, 298.15 K)

C8H11NO4 (±0.2 kcal/mol):

isomer                                  enthalpy above the lowest of these (kcal/mol)
CC(=O)O[C@@H]1CCC=C[C@@H]1[N+](=O)[O-]  0.1
CC(=O)O[C@@H]1CCC=C[C@H]1[N+](=O)[O-]   0.0

C5H8N2OS (±0.4 kcal/mol):

isomer                enthalpy above the lowest of these (kcal/mol)
CS/C(CCC#N)=N/O       45.1
CSc1cc(CN)no1         42.7
C=CNC(=S)N[C@@H]1CO1  42.5
C[S@@](=O)C/N=C/CC#N  42.1
CSc1cc(CO)[nH]n1      22.6
CN(C)c1nc(S)co1       21.9
CNCOc1ccsn1           18.2
CC(=O)N/C=C\C=N\S     16.7
CN(C)c1nc(O)cs1       11.2
N#CCCN(C=O)CS         10.3
CCc1nc(CO)ns1         3.9
CS[C@@H](C#N)CC(N)=O  0.0

C6H14BNO3 (±0.5 kcal/mol):

isomer                   enthalpy above the lowest of these (kcal/mol)
CN(C)C[C@@H](CC=O)B(O)O  34.6
CCC/C(=N\CB(O)O)OC       31.3
CCCN(C)C(=O)CB(O)O       8.9
CC(C)CC(=O)NCB(O)O       4.1
CC(C)CNC(=O)CB(O)O       0.0

C14H25N3O2S2Si (±0.3 kcal/mol):

isomer                                                                enthalpy above the lowest of these (kcal/mol)
CO[C@@H]1N[C@@H]2S[C@H]([Si](C)(C)C)S[C@@H]2C[C@H]1[C@@H](C)c1cnon1   1.2
CO[C@@H]1N[C@@H]2S[C@@H]([Si](C)(C)C)S[C@H]2C[C@H]1[C@H](C)c1cnon1    0.5
CO[C@@H]1N[C@@H]2S[C@@H]([Si](C)(C)C)S[C@@H]2C[C@@H]1[C@H](C)c1cnon1  0.3
CO[C@@H]1N[C@@H]2S[C@@H]([Si](C)(C)C)S[C@H]2C[C@H]1[C@@H](C)c1cnon1   0.0

C10H16N4O4S (±0.8 kcal/mol):

isomer                                         enthalpy above the lowest of these (kcal/mol)
CS(=O)(=O)c1cc(CC[C@@H]2O[C@H]2N(N)CO)ncn1     38.1
NN[C@@H]1C[C@@H](COc2csc(C(=O)O)n2)CN[C@@H]1O  0.0

C6H8BNO2S (±0.2 kcal/mol):

isomer              enthalpy above the lowest of these (kcal/mol)
OB(O)/C=N\Cc1cccs1  6.5
OB(O)/C=N/Cc1cccs1  0.0

C14H10F3NO4S (±1 kcal/mol):

isomer                                           enthalpy above the lowest of these (kcal/mol)
CO/C(=C/c1cccc(S)c1[N+](=O)[O-])c1occc1C(F)(F)F  82.9
CS(=O)(=O)c1cc(OC(F)(F)F)ccc1C(=O)c1ccncc1       0.0

C3H5F2NO2 (±0.4 kcal/mol):

isomer                enthalpy above the lowest of these (kcal/mol)
O=C(O)N(CF)CF         0.4
N[C@@H](C(=O)O)C(F)F  0.0